Computed isomers (gas phase, 298.15 K)

C11H18N2 (±2 kJ/mol)

isomer: enthalpy above the lowest of these (kJ/mol)
CC(C)(C)c1cc(C2CCC2)[nH]n1: 133
CN(C)Cc1cccc(N(C)C)c1: 129
CCCNc1cccc(N(C)C)c1: 91
Cc1ccc([C@H](N)CN(C)C)cc1: 78
Cc1ccc(C(C)(C)CCN)nc1: 34
CC(C)C[C@H](N)c1ccc(N)cc1: 16
C[C@H](c1c[nH]cn1)C1CCCCC1: 7
CC(C)c1nccc(C(C)(C)C)n1: 0

C9H16 (±0.8 kJ/mol)

C=C(/C=C\C(C)C)CC: 14
C=C(/C=C/C(C)C)CC: 0